Reaction enthalpies from bond strengths (computed, gas phase, 298.15 K, bond dissociation enthalpies in kcal/mol, ±0.7 kcal/mol)

N#Cc1ccc(C2C=C(CC(=O)O)C2)cc1 + CCl → C + N#Cc1ccc(C2C=C(C(Cl)C(=O)O)C2)cc1: ΔH 0.0 kcal/mol
  broken: H-C in N#Cc1ccc(C2C=C(CC(=O)O)C2)cc1 82.1, C-Cl in CCl 83.6
  formed: H-C in C 104.7, C-Cl in N#Cc1ccc(C2C=C(C(Cl)C(=O)O)C2)cc1 61.0